# Geometry, calculated (gas phase, Å, at the energy minimum)

19
C8H10O
C -1.5832 0.5130 0.0010
H -0.0303 0.1717 1.5844
O -0.1117 2.4482 0.2722
H 1.2825 -1.8436 -1.7249
H 0.7719 -2.7960 -0.3393
C 1.0825 -1.7967 -0.6540
H -1.9931 2.5319 -0.5921
C -0.0210 -0.8254 -0.3886
C -0.8073 -0.0680 -1.1679
C -0.6737 -0.3837 0.9044
C 3.2999 -1.1159 0.6655
C -1.4570 2.0101 0.2082
H 0.3792 1.9879 -0.4140
H -2.6384 0.2335 0.0249
H -1.9121 2.2962 1.1560
H -0.8710 0.0769 -2.2388
H 4.1774 -0.8350 1.1925
C 2.3071 -1.4370 0.0633
H -1.2015 -1.1681 1.4471
SMILES: C#CCC1=C[C@H](CO)C1

27
C13H14
C 1.3019 -2.2021 1.4537
H -1.5223 -0.3653 -1.2452
H -0.7852 3.0857 0.0681
H 2.2829 -3.5944 0.2230
H 1.5152 -2.7788 2.3468
H 1.1940 1.3779 -2.4925
C 0.1306 -0.6467 2.9734
H 1.7156 0.0635 -3.6861
H 0.5962 -0.2801 -0.3579
H -1.3597 2.5605 -2.1345
C 0.9552 0.4746 -3.0381
H -0.4336 -1.0196 -3.4797
C 0.5480 -0.9618 1.6793
C -1.1650 1.7333 -1.4616
H 1.5509 -2.1474 -0.6541
C -0.5676 0.5294 3.2260
H -0.8770 0.7666 4.2341
H 0.3645 -1.3227 3.7855
C 1.7317 -2.6676 0.2767
C 0.2423 -0.0753 0.6424
C -0.2343 -0.1135 -2.9181
C -1.3594 0.3659 -2.0410
C -0.8636 1.3985 2.1874
C -0.8082 2.0367 -0.2062
H -2.2738 0.3712 -2.6402
C -0.4758 1.0958 0.8757
H -1.4035 2.3157 2.3832
SMILES: C=CC/C=C\c1cccc(C=C)c1